# Computed conformers (isolated molecules, atoms numbered as in the SMILES, hydrogens last, machine-learned potential, ±0.4 kJ/mol)

## FC(F)[N@]1C[C@H]1C1CCC1

conformer	shape	ΔE (kJ/mol)
1	F1-C2-N4-C5 37°; C5-C6-C7-C8 32°	0.00
2	F1-C2-N4-C5 35°; C5-C6-C7-C8 155°	3.20
3	F1-C2-N4-C5 156°; C5-C6-C7-C8 33°	3.67
4	F1-C2-N4-C5 153°; C5-C6-C7-C8 144°	3.82
5	F1-C2-N4-C5 154°; C5-C6-C7-C8 158°	7.32

## FC(F)[N@]1C[C@@H]1C1CCC1

conformer	shape	ΔE (kJ/mol)
1	F1-C2-N4-C5 20°; C5-C6-C7-C8 -150°	0.00
2	F1-C2-N4-C5 19°; C5-C6-C7-C8 108°	4.27
3	F1-C2-N4-C5 149°; C5-C6-C7-C8 8°	6.41
4	F1-C2-N4-C5 -89°; C5-C6-C7-C8 2°	11.56
5	F1-C2-N4-C5 -89°; C5-C6-C7-C8 -5°	17.71

## FC(F)[N@]1C[C@@H]1S

conformer	shape	ΔE (kJ/mol)
1	F1-C2-N4-C5 -90°; C5-C6-S7-H12 -150°	0.00
2	F1-C2-N4-C5 -110°; C5-C6-S7-H12 -162°	5.02
3	F1-C2-N4-C5 21°; C5-C6-S7-H12 -151°	9.08
4	F1-C2-N4-C5 156°; C5-C6-S7-H12 46°	9.85
5	F1-C2-N4-C5 152°; C5-C6-S7-H12 127°	15.39